**Computed bond dissociation enthalpies (gas phase, 298.15 K, ±0.02 eV)**

**COC(=O)O**

| bond | radicals formed | bond dissociation enthalpy (eV) |
| --- | --- | --- |
| C-O | CO[C]=O + [OH] (hydroxyl radical) | 4.854 |
| O-H | COC([O])=O + [H] (hydrogen atom) | 4.780 |
| C-O | C[O] (methoxy radical) + O=[C]O | 4.423 |
| C-H | [CH2]OC(=O)O + [H] (hydrogen atom) | 4.343 |
| C-O | [CH3] (methyl radical) + [O]C(=O)O | 3.828 |

**Clc1ccc(-c2ccccc2)nn1**

| bond | radicals formed | bond dissociation enthalpy (eV) |
| --- | --- | --- |
| C-C | Clc1cc[c]nn1 + [c]1ccccc1 (phenyl radical) | 5.048 |
| C-H | Clc1ccc(-c2cc[c]cc2)nn1 + [H] (hydrogen atom) | 4.900 |
| C-H | Clc1ccc(-c2c[c]ccc2)nn1 + [H] (hydrogen atom) | 4.895 |
| C-H | Clc1[c]cc(-c2ccccc2)nn1 + [H] (hydrogen atom) | 4.884 |
| C-H | Clc1ccc(-c2[c]cccc2)nn1 + [H] (hydrogen atom) | 4.832 |
| C-H | Clc1c[c]c(-c2ccccc2)nn1 + [H] (hydrogen atom) | 4.783 |
| C-Cl | [Cl] (chlorine atom) + [c]1ccc(-c2ccccc2)nn1 | 4.041 |

**CCN1CCN(C)CC1**

| bond | radicals formed | bond dissociation enthalpy (eV) |
| --- | --- | --- |
| C-H | [CH2]CN1CCN(C)CC1 + [H] (hydrogen atom) | 4.381 |
| C-H | CCN1C[CH]N(C)CC1 + [H] (hydrogen atom) | 4.041 |
| C-H | CCN1[CH]CN(C)CC1 + [H] (hydrogen atom) | 4.039 |
| C-H | [CH2]N1CCN(CC)CC1 + [H] (hydrogen atom) | 4.030 |
| C-H | C[CH]N1CCN(C)CC1 + [H] (hydrogen atom) | 4.002 |
| C-C | [CH3] (methyl radical) + [CH2]N1CCN(C)CC1 | 3.541 |
| C-N | CCN1CC[N]CC1 + [CH3] (methyl radical) | 3.504 |
| C-N | [CH2]C (ethyl radical) + CN1CC[N]CC1 | 3.496 |